Conformers of CP(C)c1ncncc1O[C@@H]1CC[C@H](C(F)F)C1 (computed, isolated molecules, atoms numbered as in the SMILES, hydrogens last, machine-learned potential, ±0.4 kJ/mol)

conformer  shape                                                                             energy above the lowest (kJ/mol)
1          C1-P2-C4-N5 -11°; C8-C9-O10-C11 -17°; C9-O10-C11-C12 -68°; C13-C14-C15-F16 -179°  0.0
2          C1-P2-C4-N5 -15°; C8-C9-O10-C11 -6°; C9-O10-C11-C12 -167°; C13-C14-C15-F16 177°   5.1
3          C1-P2-C4-N5 -12°; C8-C9-O10-C11 -2°; C9-O10-C11-C12 -170°; C13-C14-C15-F16 59°    6.8
4          C1-P2-C4-N5 118°; C8-C9-O10-C11 -2°; C9-O10-C11-C12 -77°; C13-C14-C15-F16 -59°    12.4
5          C1-P2-C4-N5 116°; C8-C9-O10-C11 3°; C9-O10-C11-C12 -79°; C13-C14-C15-F16 -180°    14.2